**Isomers, computed (gas phase, 298.15 K, from a machine-learned potential, ±0.008 eV)**

C7H10

isomer: enthalpy above the lowest of these (eV)
- C#CC/C(C)=C\C: 0.017
- C#CC/C(C)=C/C: 0.000

C8H12O3

- C=C(C)CO/C=C/OC(C)=O: 0.015
- C=C(C)CO/C=C\OC(C)=O: 0.000